## Isomers, computed (isolated molecules, 298.15 K)

### C10H18O3S (±1 kJ/mol)

isomer: ΔH relative to the lowest isomer listed (kJ/mol)
C=C[C@@H](OC(=O)CC(C)(C)C)[S@@](C)=O: 3.9
C=C[C@@H](OC(=O)CC(C)(C)C)[S@](C)=O: 0.0

### C5H8F3NO3 (±2 kJ/mol)

N[C@@H](COC(F)(F)F)CC(=O)O: 24.1
N[C@@H](CCC(=O)O)OC(F)(F)F: 0.0
CC(=O)C[C@@](N)(O)OC(F)(F)F: 43.9
COC(=O)[C@@H](N)COC(F)(F)F: 82.4
CC(=O)N[C@@H](O)COC(F)(F)F: 34.7
COC(=O)[C@@](N)(O)CC(F)(F)F: 56.0

### C8H12N4O (±1 kJ/mol)

CC(C)(C)c1ncnc(/C=N/O)n1: 2.6
CC(C)(C)c1ncnc(/C=N\O)n1: 0.0